Computed positions (pm), a relaxed molecule. Atoms in the order of the SMILES, hydrogens last

19
C7H12
C 256.9 119.1 142.7
C 136.6 54.1 210.7
C 34.2 12.7 114.7
C -49.2 -20.2 33.8
C -149.0 -59.5 -66.2
C -103.9 -184.1 -142.1
C -177.3 55.9 -162.4
H 226.4 207.6 87.2
H 331.3 148.5 216.6
H 303.3 49.9 72.7
H 169.1 -32.9 268.0
H 92.4 123.7 282.2
H -241.5 -83.3 -13.1
H -84.9 -266.9 -74.0
H -11.9 -163.5 -197.0
H -180.4 -214.4 -213.5
H -253.4 26.7 -234.8
H -86.7 82.8 -216.5
H -212.2 143.9 -108.7

Bonds of each atom but hydrogen, with their lengths:
C1: C2 152.7, H8 108.8, H9 108.9, H10 108.8
C2: C1 152.7, C3 146.3, H11 109.1, H12 109.1
C3: C2 146.3, C4 120.8
C4: C3 120.8, C5 146.6
C5: C4 146.6, C6 152.7, C7 152.9, H13 109.3
C6: C5 152.7, H14 108.9, H15 109.1, H16 108.9
C7: C5 152.9, H17 109.0, H18 108.9, H19 108.8

Triple bond: C3#C4

SMILES: CCC#CC(C)C